**Calculated bonds broken and formed (isolated molecules, 298.15 K, bond dissociation enthalpies in kcal/mol, from a machine-learned potential, ±0.6 kcal/mol)**

CC(=O)CCC(=O)OC(=O)CC(F)(F)F + ammonia (N) → CC(=O)CN + CC(=O)OC(=O)CC(F)(F)F: ΔH 10.9 kcal/mol
  broken: C-C in CC(=O)CCC(=O)OC(=O)CC(F)(F)F 83.8, N-H in ammonia (N) 107.2
  formed: C-N in CC(=O)CN 80.7, C-H in CC(=O)OC(=O)CC(F)(F)F 99.4